## Tautomeric equilibria (calculated, gas phase, 298.15 K, from a machine-learned potential, ±0.5 kcal/mol)

{"tautomer_a": "NCCC(=O)SCOc1ccccc1", "tautomer_b": "NCC=C(O)SCOc1ccccc1", "delta_h_a_to_b_kcal_per_mol": 14.0, "delta_g_a_to_b_kcal_per_mol": 14.3, "b_at_equilibrium": "<1"}
{"tautomer_a": "NCSC(=O)CC(=O)O", "tautomer_b": "NCSC(O)=CC(=O)O", "delta_h_a_to_b_kcal_per_mol": 4.3, "delta_g_a_to_b_kcal_per_mol": 5.0, "b_at_equilibrium": "<1"}
{"tautomer_a": "NCSC(=O)CC(=O)O", "tautomer_b": "NCSC(=O)C=C(O)O", "delta_h_a_to_b_kcal_per_mol": 8.7, "delta_g_a_to_b_kcal_per_mol": 9.2, "b_at_equilibrium": "<1"}
{"tautomer_a": "O=C(CBr)SCc1ccc(F)cc1", "tautomer_b": "OC(=CBr)SCc1ccc(F)cc1", "delta_h_a_to_b_kcal_per_mol": 14.6, "delta_g_a_to_b_kcal_per_mol": 14.6, "b_at_equilibrium": "<1"}
{"tautomer_a": "O=C(CC(F)F)SCCl", "tautomer_b": "OC(=CC(F)F)SCCl", "delta_h_a_to_b_kcal_per_mol": 17.8, "delta_g_a_to_b_kcal_per_mol": 18.1, "b_at_equilibrium": "<1"}
{"tautomer_a": "O=C(CC1CCC1)SCCCO", "tautomer_b": "OCCCSC(O)=CC1CCC1", "delta_h_a_to_b_kcal_per_mol": 22.0, "delta_g_a_to_b_kcal_per_mol": 20.8, "b_at_equilibrium": "<1"}
{"tautomer_a": "O=C(CCCO)SCC1CO1", "tautomer_b": "OCCC=C(O)SCC1CO1", "delta_h_a_to_b_kcal_per_mol": 15.7, "delta_g_a_to_b_kcal_per_mol": 16.7, "b_at_equilibrium": "<1"}
{"tautomer_a": "O=C(CCCO)SC[SiH3]", "tautomer_b": "OCCC=C(O)SC[SiH3]", "delta_h_a_to_b_kcal_per_mol": 16.9, "delta_g_a_to_b_kcal_per_mol": 16.8, "b_at_equilibrium": "<1"}
{"tautomer_a": "O=C(CCCl)SCC(F)(F)F", "tautomer_b": "OC(=CCCl)SCC(F)(F)F", "delta_h_a_to_b_kcal_per_mol": 18.4, "delta_g_a_to_b_kcal_per_mol": 18.3, "b_at_equilibrium": "<1"}